Computed proton affinities (gas phase, 298.15 K, from a machine-learned potential, ±0.5 kcal/mol):

COC(C)(O)C(F)F:

ion formed: atom | proton affinity (kcal/mol)
- C[OH+]C(C)(O)C(F)F: O | 190.1

CC(C)(C)C=CC=NC(=O)O:

- CC(C)(C)C=CC=[NH+]C(=O)O: N | 222.2
- CC(C)(C)C=CC=NC(O)=[OH+]: O | 207.3

C=CC=C(C)C(=O)c1cccs1:

- C=CC=C(C)C(=[OH+])c1cccs1: O | 215.3

CC(C)COCF:

- CC(C)C[OH+]CF: O | 186.2

COC(C)CCOC(C)=O:

- C[OH+]C(C)CCOC(C)=O: O | 215.6

NCc1ccc(O)nn1:

- NCc1ccc(O)n[nH+]1: N | 230.3
- [NH3+]Cc1ccc(O)nn1: N | 223.7
- NCc1ccc(O)[nH+]n1: N | 221.3
- NCc1ccc([OH2+])nn1: O | 172.2

C=C(C)C1=CCCC1CCO:

- C=C(C)C1=CCCC1CC[OH2+]: O | 203.4

N#Cc1ccc(-c2cccc(CCl)c2)cc1:

- [NH+]#Cc1ccc(-c2cccc(CCl)c2)cc1: N | 197.2

CC(=O)OC(=O)Cc1ccc(C)cc1:

- CC(=O)OC(=[OH+])Cc1ccc(C)cc1: O | 203.5
- CC(=[OH+])OC(=O)Cc1ccc(C)cc1: O | 202.6

Oc1cc(Cc2ccccc2)ccn1:

- Oc1cc(Cc2ccccc2)cc[nH+]1: N | 225.2
- [OH2+]c1cc(Cc2ccccc2)ccn1: O | 181.3

CC(C)CCC(C)S:

- CC(C)CCC(C)[SH2+]: S | 195.7